Geometry, calculated (gas phase, Å, at the energy minimum)

N#C[C@@H]1C[C@H]1Oc1c(Br)cccc1NC(=O)c1ccnnc1, C15H11BrN4O2:

Rotational constants (GHz): 0.383, 0.129, 0.114

33
N#C[C@@H]1C[C@H]1Oc1c(Br)cccc1NC(=O)c1ccnnc1
N -2.0887 1.4402 4.1402
C -1.8855 1.1917 3.0284
C -1.6666 0.8767 1.6433
C -2.7845 1.1287 0.6430
C -2.4518 -0.2599 1.0329
O -1.8138 -1.0360 0.0512
C -0.8054 -1.8512 0.5232
C -1.0392 -3.0092 1.2515
Br -2.8022 -3.5489 1.6330
C 0.0207 -3.8006 1.6787
C 1.3169 -3.4307 1.3503
C 1.5751 -2.2954 0.5909
C 0.5085 -1.5053 0.1702
N 0.6357 -0.3629 -0.6311
C 1.7755 0.3097 -0.9596
O 2.8895 0.0111 -0.5772
C 1.5542 1.5113 -1.8301
C 2.5350 2.4801 -1.8819
C 2.2855 3.5938 -2.6767
N 1.1697 3.7647 -3.3847
N 0.2352 2.8180 -3.3632
C 0.4206 1.7326 -2.6152
H -0.6540 1.0128 1.2931
H -3.7022 1.5563 1.0140
H -2.4732 1.4545 -0.3380
H -3.1252 -0.8047 1.6780
H -0.1780 -4.6942 2.2503
H 2.1430 -4.0434 1.6802
H 2.5802 -2.0142 0.3277
H -0.2432 0.0002 -0.9595
H 3.4495 2.3653 -1.3187
H 3.0015 4.3993 -2.7557
H -0.3829 1.0098 -2.6884

N#C[C@@H]1C[C@@H]2[C@@H](CC[C@@H]2C(=O)N[C@@H]2CCNCO2)[C@@H]2C[C@@H]21, C16H23N3O2:

Rotational constants (GHz): 0.564, 0.178, 0.149

44
N#C[C@@H]1C[C@@H]2[C@@H](CC[C@@H]2C(=O)N[C@@H]2CCNCO2)[C@@H]2C[C@@H]21
N -0.7743 3.3673 1.3465
C 0.2306 3.0460 0.8712
C 1.4925 2.5785 0.2812
C 1.3094 1.1461 -0.2398
C 1.2493 0.1526 0.9129
C 2.5947 0.1109 1.6538
C 3.4801 -0.7571 0.7425
C 2.5231 -1.7205 0.0098
C 1.1078 -1.3090 0.4394
C 0.0707 -1.4499 -0.6572
O 0.3483 -1.4321 -1.8470
N -1.2078 -1.5304 -0.2171
C -2.3286 -1.5307 -1.1175
C -2.7587 -0.1305 -1.5274
C -4.0593 -0.2112 -2.3121
N -5.0227 -0.9358 -1.4908
C -4.5309 -2.2637 -1.2046
O -3.3637 -2.1925 -0.4173
C 3.1932 1.4631 1.9510
C 2.4255 2.4778 2.7405
C 2.6515 2.7007 1.2700
H 1.6960 3.2308 -0.5685
H 2.1500 0.9107 -0.8943
H 0.4078 1.0928 -0.8501
H 0.4242 0.4281 1.5758
H 2.4407 -0.4230 2.5968
H 4.0080 -0.1225 0.0294
H 4.2398 -1.2817 1.3199
H 2.7164 -2.7620 0.2592
H 2.6072 -1.6251 -1.0708
H 0.7909 -1.9031 1.3005
H -1.4147 -1.4827 0.7657
H -2.0441 -2.1057 -2.0054
H -2.9083 0.4669 -0.6272
H -1.9650 0.3161 -2.1269
H -3.8733 -0.7151 -3.2729
H -4.4429 0.7845 -2.5237
H -5.9242 -0.9937 -1.9444
H -4.2878 -2.8266 -2.1223
H -5.2676 -2.8129 -0.6254
H 4.2646 1.4529 2.1061
H 2.9587 3.1099 3.4337
H 1.4195 2.2197 3.0437
H 3.3732 3.4620 1.0131

N#C[C@@H]1C[C@H]2[C@@H](S)[C@H](CS(N)(=O)=O)C[C@@H](/C=C/n3ncnn3)[C@H]2C1, C14H20N6O2S2:

Rotational constants (GHz): 0.237, 0.182, 0.124

44
N#C[C@@H]1C[C@H]2[C@@H](S)[C@H](CS(N)(=O)=O)C[C@@H](/C=C/n3ncnn3)[C@H]2C1
N 2.4412 0.2624 -5.0631
C 1.9718 0.5131 -4.0359
C 1.3491 0.8100 -2.7458
C 1.0909 -0.4849 -1.9348
C -0.4096 -0.7403 -2.1009
C -1.0462 -1.7280 -1.1167
S -0.1986 -3.3407 -1.1533
C -1.1849 -1.1155 0.2838
C -1.7966 -2.0729 1.3001
S -1.3740 -1.6851 2.9808
N 0.2680 -1.7508 2.9818
O -1.7255 -0.3187 3.2369
O -1.8804 -2.7408 3.7953
C -1.9939 0.1834 0.1618
C -1.2479 1.2319 -0.6603
C 0.0012 1.7217 0.0248
C 0.2518 1.5126 1.3145
N 1.4454 1.9276 1.9450
N 1.8430 1.3671 3.0837
C 2.9976 1.9850 3.2847
N 3.2894 2.8739 2.3142
N 2.2909 2.8236 1.4662
C -1.0222 0.6721 -2.0807
C -0.0445 1.4789 -2.9416
H 2.0309 1.4670 -2.2070
H 1.3443 -0.3065 -0.8891
H 1.6963 -1.3133 -2.2930
H -0.5576 -1.1451 -3.1064
H -2.0476 -1.9752 -1.4842
H 0.9417 -2.9275 -0.5858
H -0.1742 -0.8871 0.6277
H -1.4535 -3.0947 1.1465
H -2.8883 -2.0632 1.2807
H 0.6037 -2.5534 3.4943
H 0.6841 -0.8795 3.2930
H -2.9396 -0.0459 -0.3394
H -2.2500 0.5648 1.1481
H -1.8959 2.1068 -0.7822
H 0.7229 2.2868 -0.5516
H -0.3961 0.9880 2.0000
H 3.6284 1.7978 4.1333
H -2.0069 0.6498 -2.5524
H -0.0244 2.5375 -2.6848
H -0.3347 1.4073 -3.9880

N#C[C@@H]1C[C@@H]2[C@H](CNCN[C@@H]3C[C@H]([N+](=O)[O-])CN[C@H]23)CN1, C13H22N6O2:

Rotational constants (GHz): 0.611, 0.208, 0.192

43
N#C[C@@H]1C[C@@H]2[C@H](CNCN[C@@H]3C[C@H]([N+](=O)[O-])CN[C@H]23)CN1
N -0.5506 -4.7003 0.9298
C 0.0258 -3.8637 1.4839
C 0.7878 -2.7960 2.1549
C 0.0161 -1.4763 2.0573
C -0.0399 -0.9878 0.6128
C 1.3870 -0.8250 0.0360
C 1.5080 -1.5040 -1.3311
N 0.3447 -1.2794 -2.1722
C 0.2135 0.0343 -2.7486
N -0.1006 1.0194 -1.7186
C -1.2866 0.7050 -0.9149
C -2.2215 1.9139 -0.8188
C -1.6844 3.0337 0.0680
N -0.5718 3.7867 -0.6425
O -0.7840 4.1127 -1.8028
O 0.4474 4.0459 -0.0272
C -1.1949 2.4983 1.4043
N -0.2990 1.3631 1.2800
C -0.9035 0.2718 0.5165
C 2.4390 -1.3828 0.9993
N 2.1328 -2.6933 1.5654
H 0.8714 -3.0848 3.2053
H -0.9914 -1.6309 2.4470
H 0.4963 -0.7359 2.6951
H -0.5513 -1.7545 0.0242
H 1.6086 0.2322 -0.1040
H 2.4414 -1.1738 -1.8097
H 1.5795 -2.5847 -1.1805
H 0.2786 -1.9803 -2.8935
H -0.5789 -0.0391 -3.5053
H 1.1288 0.3863 -3.2442
H -0.2063 1.9116 -2.1829
H -1.8433 -0.1142 -1.3823
H -3.1583 1.5908 -0.3602
H -2.4606 2.3016 -1.8079
H -2.4476 3.8011 0.2027
H -2.0799 2.1777 1.9598
H -0.7108 3.2849 1.9764
H 0.5471 1.6691 0.8115
H -1.8486 0.0367 1.0240
H 2.5870 -0.6818 1.8213
H 3.4017 -1.4690 0.4929
H 2.2711 -3.4188 0.8787

N#C[C@@H]1C[C@@H]2[C@H](CNCN[C@H]3C[C@H]([N+](=O)[O-])CN[C@H]23)CN1, C13H22N6O2:

Rotational constants (GHz): 0.588, 0.179, 0.161

43
N#C[C@@H]1C[C@@H]2[C@H](CNCN[C@H]3C[C@H]([N+](=O)[O-])CN[C@H]23)CN1
N 4.4428 -0.8529 -1.4117
C 3.7554 -1.4192 -0.6730
C 2.8864 -2.1165 0.3107
C 1.4216 -1.9733 -0.0887
C 0.9380 -0.5232 0.0121
C 1.2016 0.0113 1.4237
C 0.9015 1.5058 1.5894
N 1.3866 2.3122 0.4701
C 0.3443 2.8619 -0.3886
N -0.2840 1.9328 -1.2960
C -1.1407 0.9191 -0.7086
C -2.3804 0.7288 -1.5942
C -3.1560 -0.5306 -1.2029
N -4.6374 -0.3107 -1.2853
O -5.0951 0.6638 -0.7077
O -5.2980 -1.1479 -1.8830
C -2.8217 -0.9315 0.2348
N -1.4018 -1.2391 0.3782
C -0.5057 -0.4649 -0.4959
C 2.6707 -0.2094 1.7790
N 3.0479 -1.6158 1.6625
H 3.1703 -3.1687 0.2944
H 0.8558 -2.6082 0.5955
H 1.2825 -2.3454 -1.1061
H 1.5430 0.0763 -0.6758
H 0.5843 -0.5491 2.1304
H 1.3844 1.8411 2.5104
H -0.1699 1.6617 1.7397
H 1.9751 3.0633 0.7972
H -0.4671 3.3095 0.2005
H 0.8020 3.6508 -0.9838
H 0.3903 1.5350 -1.9362
H -1.4717 1.2999 0.2576
H -2.0559 0.6620 -2.6332
H -3.0219 1.6022 -1.4972
H -2.9723 -1.3627 -1.8762
H -3.4007 -1.8036 0.5344
H -3.1045 -0.1093 0.8929
H -1.2610 -2.2259 0.2171
H -0.4631 -0.9133 -1.5055
H 3.2832 0.4395 1.1362
H 2.8384 0.0895 2.8140
H 4.0029 -1.7454 1.9689

N#C[C@@H]1C[C@@H]2C[C@@](CCO)(NC(=O)C3CCCC3)CC[C@@H]2N1, C17H27N3O2:

Rotational constants (GHz): 0.481, 0.186, 0.160

49
N#C[C@@H]1C[C@@H]2C[C@@](CCO)(NC(=O)C3CCCC3)CC[C@@H]2N1
N 2.5944 -2.0540 4.8136
C 2.7010 -1.1116 4.1516
C 2.8415 0.0981 3.3223
C 1.5130 0.8853 3.1931
C 1.0615 0.6147 1.7575
C 0.2792 -0.6917 1.6670
C 0.0923 -1.1877 0.2282
C -0.6440 -2.5373 0.1818
C -2.1582 -2.5252 0.3463
O -2.6089 -2.0655 1.6004
N -0.5731 -0.1878 -0.6213
C -1.6401 0.5917 -0.3325
O -2.2432 0.5563 0.7363
C -2.0667 1.5352 -1.4409
C -2.7171 0.7771 -2.6287
C -2.2177 1.5017 -3.8787
C -0.7813 1.8602 -3.5112
C -0.9133 2.3623 -2.0702
C 1.4936 -1.3785 -0.3676
C 2.3296 -0.1031 -0.3512
C 2.4006 0.5383 1.0255
N 3.2047 -0.2684 1.9487
H 3.5983 0.7208 3.8045
H 1.7174 1.9455 3.3347
H 0.7792 0.5773 3.9347
H 0.4533 1.4360 1.3768
H 0.8248 -1.4820 2.1876
H -0.6718 -0.5761 2.1748
H -0.4339 -3.0027 -0.7877
H -0.2084 -3.1825 0.9480
H -2.5123 -3.5512 0.2417
H -2.6145 -1.9453 -0.4634
H -2.6021 -1.1002 1.5500
H -0.2002 -0.0906 -1.5509
H -2.7951 2.1947 -0.9762
H -2.3662 -0.2570 -2.6476
H -3.8011 0.7487 -2.5445
H -2.7924 2.4166 -4.0376
H -2.2987 0.8947 -4.7788
H -0.3298 2.5965 -4.1738
H -0.1590 0.9606 -3.5548
H -1.1994 3.4136 -2.0812
H 0.0130 2.2889 -1.5006
H 1.4040 -1.7498 -1.3931
H 1.9942 -2.1552 0.2113
H 3.3400 -0.3215 -0.7041
H 1.9147 0.6319 -1.0461
H 2.8017 1.5567 0.9217
H 4.1963 -0.1787 1.7842